**Conformers (calculated, isolated molecules, atoms numbered as in the SMILES, hydrogens last, machine-learned potential, ±0.004 eV)**

**CO[C@@H](CCNC(C)=O)COC(C)=O**

| conformer | shape | relative energy (eV) |
| --- | --- | --- |
| 1 | C1-O2-C3-C4 80°; O2-C3-C4-C5 -150°; C3-C4-C5-N6 -60°; C4-C5-N6-C7 -90°; C5-N6-C7-C8 176°; hydrogen bond N6-H···O14 2.09 Å | 0.000 |
| 2 | C1-O2-C3-C4 73°; O2-C3-C4-C5 60°; C3-C4-C5-N6 87°; C4-C5-N6-C7 79°; C5-N6-C7-C8 179° | 0.047 |
| 3 | C1-O2-C3-C4 172°; O2-C3-C4-C5 -152°; C3-C4-C5-N6 -62°; C4-C5-N6-C7 109°; C5-N6-C7-C8 -175°; hydrogen bond N6-H···O14 2.14 Å | 0.061 |
| 4 | C1-O2-C3-C4 152°; O2-C3-C4-C5 -69°; C3-C4-C5-N6 -72°; C4-C5-N6-C7 100°; C5-N6-C7-C8 178° | 0.071 |
| 5 | C1-O2-C3-C4 156°; O2-C3-C4-C5 -64°; C3-C4-C5-N6 -176°; C4-C5-N6-C7 79°; C5-N6-C7-C8 -180° | 0.111 |

**COC[C@@H](C)c1cccc(NC(C)=O)n1**

| conformer | shape | relative energy (eV) |
| --- | --- | --- |
| 1 | C1-O2-C3-C4 177°; O2-C3-C4-C5 175°; C3-C4-C6-C7 118°; C9-C10-N11-C12 0°; C10-N11-C12-C13 177° | 0.000 |
| 2 | C1-O2-C3-C4 177°; O2-C3-C4-C5 175°; C3-C4-C6-C7 116°; C9-C10-N11-C12 -1°; C10-N11-C12-C13 -177° | 0.000 |
| 3 | C1-O2-C3-C4 -177°; O2-C3-C4-C5 62°; C3-C4-C6-C7 120°; C9-C10-N11-C12 1°; C10-N11-C12-C13 177° | 0.007 |
| 4 | C1-O2-C3-C4 -178°; O2-C3-C4-C5 63°; C3-C4-C6-C7 120°; C9-C10-N11-C12 -1°; C10-N11-C12-C13 -177° | 0.007 |

**COC(=O)C/N=C/C(F)F**

| conformer | shape | relative energy (eV) |
| --- | --- | --- |
| 1 | C1-O2-C3-O4 -2°; O2-C3-C5-N6 149°; C3-C5-N6-C7 86°; N6-C7-C8-F9 123° | 0.000 |
| 2 | C1-O2-C3-O4 1°; O2-C3-C5-N6 38°; C3-C5-N6-C7 -117°; N6-C7-C8-F9 121° | 0.009 |
| 3 | C1-O2-C3-O4 1°; O2-C3-C5-N6 48°; C3-C5-N6-C7 -117°; N6-C7-C8-F9 -123° | 0.009 |
| 4 | C1-O2-C3-O4 0°; O2-C3-C5-N6 -180°; C3-C5-N6-C7 -179°; N6-C7-C8-F9 121° | 0.090 |

**C[S@@](=O)/N=C/C=C/C1CC1**

| conformer | shape | relative energy (eV) |
| --- | --- | --- |
| 1 | C1-S2-N4-C5 -122°; N4-C5-C6-C7 -179°; C6-C7-C8-C9 -147° | 0.000 |
| 2 | C1-S2-N4-C5 -121°; N4-C5-C6-C7 -179°; C6-C7-C8-C9 10° | 0.071 |
| 3 | C1-S2-N4-C5 -122°; N4-C5-C6-C7 -9°; C6-C7-C8-C9 -84° | 0.190 |
| 4 | C1-S2-N4-C5 -122°; N4-C5-C6-C7 -2°; C6-C7-C8-C9 12° | 0.192 |